# Bond strengths, computed (gas phase, 298.15 K, some bonds left out, machine-learned potential, ±0.5 kcal/mol)

## CC#CC=C(C)O

| bond | radicals formed | bond dissociation enthalpy (kcal/mol) |
| --- | --- | --- |
| C-C | [CH3] (methyl radical) + [C]#CC=C(C)O | 114.1 |
| C-C | [C]#CC + [CH]=C(C)O | 143.6 |
| C-C | CC#CC=[C]O + [CH3] (methyl radical) | 108.2 |
| C-O | C[C]=CC#CC + [OH] (hydroxyl radical) | 114.4 |
| C-H | [CH2]C#CC=C(C)O + [H] (hydrogen atom) | 87.1 |
| C-H | CC#C[C]=C(C)O + [H] (hydrogen atom) | 106.1 |
| C-H | [CH2]C(O)=CC#CC + [H] (hydrogen atom) | 86.7 |

## CC(=O)OC(CCC#N)CC(N)=O

| bond | radicals formed | bond dissociation enthalpy (kcal/mol) |
| --- | --- | --- |
| C-C | [CH3] (methyl radical) + N#CCCC(CC(N)=O)O[C]=O | 96.3 |
| C-O | C[C]=O (acetyl radical) + N#CCCC([O])CC(N)=O | 99.0 |
| C-O | CC([O])=O + N#CCC[CH]CC(N)=O | 90.0 |
| C-C | CC(=O)O[CH]CC(N)=O + [CH2]CC#N | 91.0 |
| C-C | [CH2]C(CC(N)=O)OC(C)=O + [CH2]C#N | 85.2 |
| C-C | [CH2]CC(CC(N)=O)OC(C)=O + [C]#N | 120.8 |
| C-C | CC(=O)O[CH]CCC#N + [CH2]C(N)=O | 87.3 |
| C-C | [CH2]C(CCC#N)OC(C)=O + N[C]=O | 88.7 |
| C-N | CC(=O)OC(C[C]=O)CCC#N + [NH2] (amino radical) | 100.7 |
| C-H | [CH2]C(=O)OC(CCC#N)CC(N)=O + [H] (hydrogen atom) | 98.4 |
| C-H | CC(=O)O[C](CCC#N)CC(N)=O + [H] (hydrogen atom) | 96.3 |
| C-H | CC(=O)OC([CH]CC#N)CC(N)=O + [H] (hydrogen atom) | 100.8 |
| C-H | CC(=O)OC(C[CH]C#N)CC(N)=O + [H] (hydrogen atom) | 92.3 |
| C-H | CC(=O)OC([CH]C(N)=O)CCC#N + [H] (hydrogen atom) | 97.6 |
| N-H | CC(=O)OC(CCC#N)CC([NH])=O + [H] (hydrogen atom) | 113.4 |

## CC(=O)Oc1cc(=O)c2ccccc2o1

| bond | radicals formed | bond dissociation enthalpy (kcal/mol) |
| --- | --- | --- |
| C-C | [CH3] (methyl radical) + O=[C]Oc1cc(=O)c2ccccc2o1 | 95.2 |
| C-O | C[C]=O (acetyl radical) + [O]c1cc(=O)c2ccccc2o1 | 67.7 |
| C-O | CC([O])=O + O=c1c[c]oc2ccccc12 | 101.9 |
| C-H | [CH2]C(=O)Oc1cc(=O)c2ccccc2o1 + [H] (hydrogen atom) | 98.6 |
| C-H | CC(=O)Oc1[c]c(=O)c2ccccc2o1 + [H] (hydrogen atom) | 118.3 |
| C-H | CC(=O)Oc1cc(=O)c2[c]cccc2o1 + [H] (hydrogen atom) | 115.5 |
| C-H | CC(=O)Oc1cc(=O)c2c[c]ccc2o1 + [H] (hydrogen atom) | 113.6 |
| C-H | CC(=O)Oc1cc(=O)c2cc[c]cc2o1 + [H] (hydrogen atom) | 113.2 |
| C-H | CC(=O)Oc1cc(=O)c2ccc[c]c2o1 + [H] (hydrogen atom) | 115.3 |

## N#CCC(=O)C(=O)C#N

| bond | radicals formed | bond dissociation enthalpy (kcal/mol) |
| --- | --- | --- |
| C-C | [C]#N + [CH2]C(=O)C(=O)C#N | 107.3 |
| C-C | [CH2]C#N + N#CC(=O)[C]=O | 70.0 |
| C-C | N#CC[C]=O + N#C[C]=O | 72.3 |
| C-C | N#CCC(=O)[C]=O + [C]#N | 100.1 |
| C-H | N#C[CH]C(=O)C(=O)C#N + [H] (hydrogen atom) | 88.9 |

## C=CC(C#CC)SC=Cc1ccc([N+](=O)[O-])cc1

| bond | radicals formed | bond dissociation enthalpy (kcal/mol) |
| --- | --- | --- |
| C-C | [CH]=C (vinyl radical) + CC#C[CH]SC=Cc1ccc([N+](=O)[O-])cc1 | 83.4 |
| C-C | C=C[CH]SC=Cc1ccc([N+](=O)[O-])cc1 + [C]#CC | 106.6 |
| C-C | [C]#CC(C=C)SC=Cc1ccc([N+](=O)[O-])cc1 + [CH3] (methyl radical) | 126.1 |
| C-S | C=C[CH]C#CC + O=[N+]([O-])c1ccc(C=C[S])cc1 | 43.8 |
| C-S | C=CC([S])C#CC + [CH]=Cc1ccc([N+](=O)[O-])cc1 | 89.1 |
| C-C | [CH]=CSC(C#CC)C=C + O=[N+]([O-])c1cc[c]cc1 | 118.6 |
| C-H | [CH]=CC(C#CC)SC=Cc1ccc([N+](=O)[O-])cc1 + [H] (hydrogen atom) | 112.3 |
| C-H | C=[C]C(C#CC)SC=Cc1ccc([N+](=O)[O-])cc1 + [H] (hydrogen atom) | 110.5 |
| C-H | C=C[C](C#CC)SC=Cc1ccc([N+](=O)[O-])cc1 + [H] (hydrogen atom) | 74.4 |
| C-H | [CH2]C#CC(C=C)SC=Cc1ccc([N+](=O)[O-])cc1 + [H] (hydrogen atom) | 91.0 |
| C-H | C=CC(C#CC)S[C]=Cc1ccc([N+](=O)[O-])cc1 + [H] (hydrogen atom) | 103.4 |
| C-H | C=CC(C#CC)SC=[C]c1ccc([N+](=O)[O-])cc1 + [H] (hydrogen atom) | 103.7 |
| C-H | C=CC(C#CC)SC=Cc1[c]cc([N+](=O)[O-])cc1 + [H] (hydrogen atom) | 110.9 |
| C-H | C=CC(C#CC)SC=Cc1c[c]c([N+](=O)[O-])cc1 + [H] (hydrogen atom) | 115.5 |

## FC(F)C=Cc1ccccc1

| bond | radicals formed | bond dissociation enthalpy (kcal/mol) |
| --- | --- | --- |
| C-F | [F] (fluorine atom) + F[CH]C=Cc1ccccc1 | 101.0 |
| C-C | F[CH]F + [CH]=Cc1ccccc1 | 105.3 |
| C-C | [CH]=CC(F)F + [c]1ccccc1 (phenyl radical) | 117.4 |
| C-H | F[C](F)C=Cc1ccccc1 + [H] (hydrogen atom) | 86.0 |
| C-H | FC(F)[C]=Cc1ccccc1 + [H] (hydrogen atom) | 112.3 |
| C-H | FC(F)C=[C]c1ccccc1 + [H] (hydrogen atom) | 104.5 |
| C-H | FC(F)C=Cc1[c]cccc1 + [H] (hydrogen atom) | 112.3 |
| C-H | FC(F)C=Cc1c[c]ccc1 + [H] (hydrogen atom) | 112.8 |
| C-H | FC(F)C=Cc1cc[c]cc1 + [H] (hydrogen atom) | 113.1 |

## CC(C)CC#CCc1ccccc1

| bond | radicals formed | bond dissociation enthalpy (kcal/mol) |
| --- | --- | --- |
| C-C | [CH3] (methyl radical) + C[CH]CC#CCc1ccccc1 | 89.7 |
| C-C | C[CH]C (isopropyl radical) + [CH2]C#CCc1ccccc1 | 77.0 |
| C-C | [CH2]C(C)C + [C]#CCc1ccccc1 | 125.2 |
| C-C | [C]#CCC(C)C + [CH2]c1ccccc1 (benzyl radical) | 111.2 |
| C-C | [CH2]C#CCC(C)C + [c]1ccccc1 (phenyl radical) | 90.3 |
| C-H | [CH2]C(C)CC#CCc1ccccc1 + [H] (hydrogen atom) | 102.1 |
| C-H | C[C](C)CC#CCc1ccccc1 + [H] (hydrogen atom) | 97.9 |
| C-H | CC(C)[CH]C#CCc1ccccc1 + [H] (hydrogen atom) | 89.5 |
| C-H | CC(C)CC#C[CH]c1ccccc1 + [H] (hydrogen atom) | 78.3 |
| C-H | CC(C)CC#CCc1[c]cccc1 + [H] (hydrogen atom) | 111.8 |
| C-H | CC(C)CC#CCc1c[c]ccc1 + [H] (hydrogen atom) | 112.5 |
| C-H | CC(C)CC#CCc1cc[c]cc1 + [H] (hydrogen atom) | 112.9 |

## SC=CCCl

| bond | radicals formed | bond dissociation enthalpy (kcal/mol) |
| --- | --- | --- |
| C-S | [SH] (sulfanyl radical) + [CH]=CCCl | 87.1 |
| C-C | [CH]=CS + [CH2]Cl | 99.2 |
| C-Cl | [CH2]C=CS + [Cl] (chlorine atom) | 66.7 |
| S-H | [S]C=CCCl + [H] (hydrogen atom) | 80.8 |
| C-H | S[C]=CCCl + [H] (hydrogen atom) | 105.1 |
| C-H | SC=[C]CCl + [H] (hydrogen atom) | 109.1 |
| C-H | SC=C[CH]Cl + [H] (hydrogen atom) | 81.8 |